Calculated geometry (gas phase, Å, at the energy minimum):

22
C6H13NOS
S -2.1526 -0.4246 -1.2728
H 0.5620 2.5803 -0.1483
O -1.5407 -1.5717 -1.9948
H 1.8879 1.9536 -1.1286
C 2.7251 -0.0182 0.6513
H 3.1505 -0.1597 -0.3440
H -4.2400 -1.4663 -0.9719
H -3.0896 -1.9308 0.3154
H -3.8954 -0.3258 0.3550
C 1.5195 2.0608 -0.1071
H -1.4402 0.5540 0.8601
C 1.3836 0.6974 0.5586
H 0.9870 0.8267 1.5693
H 3.4362 0.5595 1.2409
H 2.2246 2.6884 0.4367
C 0.4009 -0.1566 -0.1948
N -0.2456 -1.2467 0.5574
H 0.6595 -0.3924 -1.2236
H 2.6067 -0.9966 1.1144
C -1.0404 -0.1104 0.1028
C -3.4826 -1.1088 -0.2793
H -0.4164 -2.0122 -0.0967
SMILES: CC(C)[C@H]1N[C@@H]1[S@](C)=O

22
C6H13NOS
H 0.1560 -1.0836 0.6338
H 0.7206 1.2291 1.7993
H -0.3295 0.3276 -2.0973
H -2.7333 -0.2759 1.4829
H -1.3509 -0.1281 2.5736
H 0.6960 2.0026 0.2121
C 2.5169 -0.5006 -1.4560
S 1.1874 -1.5906 -1.9713
H 2.4345 0.4416 -1.9968
H 2.4375 -0.3445 -0.3822
H -0.3266 2.6167 1.5133
C -1.0445 0.7727 0.6327
C -1.9335 0.3877 1.8081
H -1.1165 -2.1939 -0.8523
C 0.0766 1.7112 1.0612
N -1.3405 -1.2028 -0.9338
H -1.6602 1.2684 -0.1226
C -0.4722 -0.4652 -0.0022
H 3.4538 -0.9922 -1.7048
C -0.1558 -0.5171 -1.4405
H -2.3810 1.2701 2.2649
O 1.1650 -2.7334 -1.0219
SMILES: CC(C)[C@H]1N[C@@H]1[S@@](C)=O

28
C9H12N2O4S
H 2.4425 3.2071 1.7548
H -0.1365 -4.5832 1.9638
N -1.7284 -4.1870 0.7218
H -2.1651 -1.4112 -1.1339
C 0.0788 -2.6434 1.0873
H -3.1904 -3.5702 -0.5805
C 1.3496 3.1432 1.7844
C 0.9138 1.8746 1.1160
H -0.4977 2.7247 -0.1875
C -0.0077 1.8244 0.1574
C -0.4512 0.5625 -0.5077
H 1.0104 -2.4115 1.5819
H 2.0153 1.3919 -1.9542
O 0.1893 -0.5533 0.0553
C -2.2593 -3.2889 -0.1063
S -0.0543 0.6293 -2.2815
H 1.0674 3.1089 2.8369
N 1.5694 0.5869 -2.3694
H -1.5394 0.4717 -0.4731
H 1.9581 -0.2947 -2.0664
O -0.4753 1.9107 -2.7406
H 1.3806 0.9611 1.4650
H 1.0714 4.4391 0.3650
O 0.7557 4.3105 1.2616
C -0.5690 -3.8497 1.2960
C -1.6969 -2.0497 -0.4027
C -0.5029 -1.7234 0.2225
O -0.5281 -0.5807 -2.8659
SMILES: NS(=O)(=O)[C@H](/C=C/CO)Oc1ccncc1

19
C6H10BrNO
H 0.0485 0.0616 -1.9880
H 1.7839 1.2719 -0.9519
H 2.6598 -0.2534 -1.1164
C -1.7510 0.4536 -0.2579
C -0.4955 -0.3094 0.1084
H -3.7655 0.2089 -0.4402
H 2.4795 0.7914 1.3322
H 0.0386 0.1788 2.1938
N -2.9094 -0.2507 -0.1895
H -2.9269 -1.2090 0.0975
H 0.6094 -1.4848 -1.3543
C 1.7604 0.1476 0.8376
C 0.4604 -0.4349 -1.1124
H -0.7515 -1.3031 0.4746
O -1.7199 1.6195 -0.6064
C 1.7822 0.2145 -0.6781
C 0.3127 0.4450 1.1761
Br 2.2297 -1.6643 1.4404
H 0.1549 1.5167 1.0346
SMILES: NC(=O)[C@H]1CC[C@H](Br)C1

45
C13H23N5O3S
H -0.5893 0.8991 3.3179
N 0.1768 3.0269 1.0879
H 2.3866 -4.2222 -0.1883
S -0.6430 -1.5241 1.9667
N -0.5952 1.8095 2.8743
C -1.2368 -0.4691 -3.5722
H -1.5130 1.9129 -0.0205
C 0.3616 -0.5845 0.7519
C 0.9919 0.6384 1.4104
H 0.5032 3.9607 -0.6257
C -0.1691 1.6665 1.5018
H -1.6284 -2.3980 -1.9250
C -0.0311 0.6018 -5.6902
C -0.5657 0.1108 -4.7295
C 1.2148 -1.5103 -0.1123
H 1.7712 1.0279 0.7505
H 3.9316 -3.6116 0.4320
H 1.4352 0.4383 2.3809
O 2.5855 -1.9823 1.7848
H 0.7871 3.4130 1.7984
H -0.1753 -3.1542 -0.2058
H -1.9766 -1.2066 -3.9005
O -1.5159 -0.7634 -0.7976
H 0.0344 0.5483 -1.0169
H -1.9542 2.9172 3.9977
C 2.2995 -2.2599 0.6392
H -2.9876 0.8688 2.2118
H 1.7617 3.0198 -0.1809
N 0.7497 3.0721 -0.2149
C -0.8449 -1.7024 -1.6129
H 3.2717 -3.0276 -1.1234
H 0.4203 -1.8719 2.7018
C 3.0297 -3.3447 -0.1094
H 0.8290 -3.0027 -1.6554
N -2.9299 1.3221 3.1159
H -1.7650 0.3096 -3.0193
N -1.2068 1.1506 0.5705
C -1.9244 2.3759 3.0519
O -0.2682 -1.0950 -2.7446
H -2.0760 3.1036 2.2502
H -3.8377 1.7110 3.3358
H 0.4437 1.0324 -6.5363
C -0.5807 0.1234 -0.2137
C 0.2793 -2.4466 -0.8980
H 1.7502 -0.8833 -0.8394
SMILES: C#CCO[C@H]1C[C@H](C(C)=O)[C@@]2(S)C[C@](NN)(NCN)N[C@@H]2O1

45
C13H23N5O3S
C -0.1691 -0.8550 0.3712
C 3.1788 -0.8902 2.2161
H 2.1324 0.0826 3.6742
C -0.4628 1.7946 -3.9111
H -0.2948 1.6495 -4.9747
C 1.1002 0.4772 2.0125
N 1.3821 0.9572 0.6427
H 0.4736 2.1025 -3.4459
N 1.0664 2.7946 2.7361
C -0.9845 0.4838 -2.0345
N 3.9400 -0.4430 1.0552
H -1.6161 1.3106 -1.6773
C -3.3581 -2.9656 -0.4742
C -1.6024 -0.8579 -1.6631
H 4.4144 -1.2238 0.6222
H -0.6193 1.2114 0.2539
H 0.4353 -1.6202 2.3356
H -2.6212 -0.8624 -2.0483
O -1.6453 -3.0916 1.1692
O 0.3162 0.6744 -1.4712
H -0.8569 -0.4430 2.3910
H -3.0720 -3.2710 -1.4815
N 2.3466 0.1946 2.6934
S 0.9914 -2.0964 -0.3112
H 2.2177 0.4876 0.2942
C -2.1434 -2.4639 0.2615
H -1.0432 -1.6400 -2.1773
C -1.4850 2.8243 -3.7011
H 2.6083 -1.7674 1.8981
H -2.2481 -0.3749 0.3317
H -0.5030 1.6232 2.5292
C -2.3263 3.6663 -3.5140
H 1.4813 2.8735 1.8088
C -1.5819 -1.1099 -0.1457
H 1.3452 -1.3818 -1.3875
H -3.7734 -3.8164 0.0562
H 3.8087 -1.1870 3.0591
N 0.4563 1.5089 2.8245
H 1.8325 2.7960 3.3950
H 4.6348 0.2359 1.3371
H -3.0653 4.4126 -3.3573
H -4.1062 -2.1792 -0.5744
C 0.2081 0.5625 -0.0829
O -0.8626 0.5225 -3.4120
C 0.0705 -0.7055 1.8768
SMILES: C#CCO[C@H]1C[C@@H](C(C)=O)[C@]2(S)C[C@@](NN)(NCN)N[C@H]2O1